Calculated interaction energies (gas phase, molecules kept rigid in the shapes that they have in contact, zero with the same shapes far apart, ±0.4 kJ/mol):

CN(C)[SiH2]CN and F, N···H:

distance (Å)  energy (kJ/mol)
1.24          -15.2
1.44          -57.3
1.64          -66.0
1.84          -61.5
2.04          -52.9
2.34          -39.6
2.64          -28.7
3.14          -16.6
3.64          -9.9
4.64          -4.0
5.64          -1.9
7.64          -0.7

NCC(=O)O and O, H···O:

distance (Å)  energy (kJ/mol)
1.38          -15.4
1.58          -42.0
1.78          -47.6
1.98          -44.7
2.18          -38.7
2.48          -29.3
2.78          -21.4
3.28          -12.5
3.78          -7.6
4.78          -3.1
5.78          -1.4
7.78          -0.5

CC(=S)N(C)C and Oc1ccccc1, S···H:

distance (Å)  energy (kJ/mol)
1.97          -29.5
2.17          -47.0
2.37          -51.1
2.57          -48.7
2.77          -43.6
3.07          -34.9
3.37          -27.0
3.87          -17.2
4.37          -11.0
5.37          -4.8
6.37          -2.5
8.37          -0.8

O=C=C(Cl)CBr and CC, Cl···C:

distance (Å)  energy (kJ/mol)
3.43          -4.5
3.63          -8.4
3.83          -9.2
4.03          -8.7
4.23          -7.6
4.53          -5.8
4.83          -4.3
5.33          -2.5
5.83          -1.4
6.83          -0.6
7.83          -0.3
9.83          -0.1

S and C=CC=O, S···O:

distance (Å)  energy (kJ/mol)
3.05          -5.7
3.25          -13.3
3.45          -15.0
3.65          -14.1
3.85          -12.2
4.15          -9.3
4.45          -6.8
4.95          -4.1
5.45          -2.6
6.45          -1.1
7.45          -0.6
9.45          -0.2

OCC1C=C1 and COC=O, H···O:

distance (Å)  energy (kJ/mol)
1.57          -14.0
1.77          -26.9
1.97          -29.7
2.17          -28.1
2.37          -25.0
2.67          -19.9
2.97          -15.5
3.47          -10.1
3.97          -6.7
4.97          -3.3
5.97          -1.8
7.97          -0.7